Bond strengths, calculated (isolated molecules, 298.15 K, machine-learned potential, ±2 kJ/mol)

CNC1CCCCC1

bond: radicals formed, bond dissociation enthalpy (kJ/mol)
C-N: [CH3] (methyl radical) + [NH]C1CCCCC1, 341
C-N: C[NH] + [CH]1CCCCC1, 347
C-H: CN[C]1CCCCC1 + [H] (hydrogen atom), 382
C-H: [CH2]NC1CCCCC1 + [H] (hydrogen atom), 386
N-H: C[N]C1CCCCC1 + [H] (hydrogen atom), 395
C-H: CNC1C[CH]CCC1 + [H] (hydrogen atom), 414
C-H: CNC1CC[CH]CC1 + [H] (hydrogen atom), 415
C-H: CNC1[CH]CCCC1 + [H] (hydrogen atom), 417

CNC1CCCCC1(C=O)CNc1cccs1

C-N: [CH2]C1(C=O)CCCCC1NC + [NH]c1cccs1, 267
C-C: CNC1CCCC[C]1C=O + [CH2]Nc1cccs1, 286
N-H: CNC1CCCCC1(C=O)C[N]c1cccs1 + [H] (hydrogen atom), 328
C-N: [CH3] (methyl radical) + [NH]C1CCCCC1(C=O)CNc1cccs1, 335
C-C: CNC1CCCC[C]1CNc1cccs1 + [CH]=O (formyl radical), 337
C-N: C[NH] + O=CC1(CNc2cccs2)[CH]CCCC1, 339
C-H: CNC1CCCCC1([CH]Nc1cccs1)C=O + [H] (hydrogen atom), 364
C-H: CNC1CCCCC1([C]=O)CNc1cccs1 + [H] (hydrogen atom), 366
C-H: CN[C]1CCCCC1(C=O)CNc1cccs1 + [H] (hydrogen atom), 373
N-H: C[N]C1CCCCC1(C=O)CNc1cccs1 + [H] (hydrogen atom), 385
C-H: [CH2]NC1CCCCC1(C=O)CNc1cccs1 + [H] (hydrogen atom), 386
C-H: CNC1CC[CH]CC1(C=O)CNc1cccs1 + [H] (hydrogen atom), 397
C-H: CNC1[CH]CCCC1(C=O)CNc1cccs1 + [H] (hydrogen atom), 405
C-H: CNC1C[CH]CCC1(C=O)CNc1cccs1 + [H] (hydrogen atom), 410
C-H: CNC1CCC[CH]C1(C=O)CNc1cccs1 + [H] (hydrogen atom), 412
C-N: CNC1CCCCC1(C=O)C[NH] + [c]1cccs1, 428
C-H: CNC1CCCCC1(C=O)CNc1c[c]cs1 + [H] (hydrogen atom), 475
C-H: CNC1CCCCC1(C=O)CNc1[c]ccs1 + [H] (hydrogen atom), 480
C-H: CNC1CCCCC1(C=O)CNc1cc[c]s1 + [H] (hydrogen atom), 490